## Proton affinities (computed, gas phase, 298.15 K, ±0.5 kcal/mol)

### C[Si](C)(CC=O)c1[nH]c(Br)nc1C(=O)NC=O

| ion formed | atom | proton affinity (kcal/mol) |
| --- | --- | --- |
| C[Si](C)(CC=O)c1[nH]c(Br)[nH+]c1C(=O)NC=O | N | 224.9 |
| C[Si](C)(CC=O)c1[nH]c(Br)nc1C(=[OH+])NC=O | O | 215.4 |
| C[Si](C)(CC=O)c1[nH]c(Br)nc1C(=O)NC=[OH+] | O | 213.3 |
| C[Si](C)(CC=[OH+])c1[nH]c(Br)nc1C(=O)NC=O | O | 210.1 |

### C#CC(=O)C(=O)C(C)=O

| ion formed | atom | proton affinity (kcal/mol) |
| --- | --- | --- |
| C#CC(=O)C(=O)C(C)=[OH+] | O | 191.6 |
| C#CC(=[OH+])C(=O)C(C)=O | O | 191.6 |
| C#CC(=O)C(=[OH+])C(C)=O | O | 180.1 |

### C#CCOCOC

| ion formed | atom | proton affinity (kcal/mol) |
| --- | --- | --- |
| C#CCOC[OH+]C | O | 197.5 |
| C#CC[OH+]COC | O | 192.1 |